Computed bond dissociation enthalpies (isolated molecules, 298.15 K, from a machine-learned potential, ±0.4 kcal/mol)

CCNCC(F)(F)F:

| bond | radicals formed | bond dissociation enthalpy (kcal/mol) |
| --- | --- | --- |
| C-C | methyl radical, [CH3] + [CH2]NCC(F)(F)F | 83.2 |
| C-N | ethyl radical, [CH2]C + [NH]CC(F)(F)F | 84.0 |
| C-N | CC[NH] + [CH2]C(F)(F)F | 84.6 |
| C-C | [CH2]NCC + F[C](F)F | 92.5 |
| C-F | CCNC[C](F)F + fluorine atom, [F] | 127.1 |
| C-H | [CH2]CNCC(F)(F)F + hydrogen atom, [H] | 101.7 |
| C-H | C[CH]NCC(F)(F)F + hydrogen atom, [H] | 92.3 |
| N-H | CC[N]CC(F)(F)F + hydrogen atom, [H] | 95.3 |
| C-H | CCN[CH]C(F)(F)F + hydrogen atom, [H] | 91.0 |

CCNCC1CC1:

| bond | radicals formed | bond dissociation enthalpy (kcal/mol) |
| --- | --- | --- |
| C-C | methyl radical, [CH3] + [CH2]NCC1CC1 | 82.2 |
| C-N | ethyl radical, [CH2]C + [NH]CC1CC1 | 82.4 |
| C-N | CC[NH] + [CH2]C1CC1 | 80.1 |
| C-C | [CH2]NCC + [CH]1CC1 | 91.3 |
| C-H | [CH2]CNCC1CC1 + hydrogen atom, [H] | 101.6 |
| C-H | C[CH]NCC1CC1 + hydrogen atom, [H] | 92.4 |
| N-H | CC[N]CC1CC1 + hydrogen atom, [H] | 94.3 |
| C-H | CCN[CH]C1CC1 + hydrogen atom, [H] | 91.1 |
| C-H | CCNC[C]1CC1 + hydrogen atom, [H] | 107.0 |
| C-H | CCNCC1[CH]C1 + hydrogen atom, [H] | 108.9 |

CCNCCO:

| bond | radicals formed | bond dissociation enthalpy (kcal/mol) |
| --- | --- | --- |
| C-C | methyl radical, [CH3] + [CH2]NCCO | 82.6 |
| C-N | ethyl radical, [CH2]C + [NH]CCO | 82.6 |
| C-N | CC[NH] + [CH2]CO | 84.8 |
| C-C | [CH2]NCC + [CH2]O | 81.1 |
| C-O | [CH2]CNCC + hydroxyl radical, [OH] | 96.3 |
| C-H | [CH2]CNCCO + hydrogen atom, [H] | 101.8 |
| C-H | C[CH]NCCO + hydrogen atom, [H] | 92.4 |
| N-H | CC[N]CCO + hydrogen atom, [H] | 94.1 |
| C-H | CCN[CH]CO + hydrogen atom, [H] | 91.7 |
| C-H | CCNC[CH]O + hydrogen atom, [H] | 93.9 |
| O-H | CCNCC[O] + hydrogen atom, [H] | 106.3 |

CCNCCc1ccccc1:

| bond | radicals formed | bond dissociation enthalpy (kcal/mol) |
| --- | --- | --- |
| C-C | methyl radical, [CH3] + [CH2]NCCc1ccccc1 | 81.1 |
| C-N | ethyl radical, [CH2]C + [NH]CCc1ccccc1 | 82.3 |
| C-N | CC[NH] + [CH2]Cc1ccccc1 | 83.1 |
| C-C | [CH2]NCC + benzyl radical, [CH2]c1ccccc1 | 70.0 |
| C-C | [CH2]CNCC + phenyl radical, [c]1ccccc1 | 102.9 |
| C-H | [CH2]CNCCc1ccccc1 + hydrogen atom, [H] | 101.1 |
| C-H | C[CH]NCCc1ccccc1 + hydrogen atom, [H] | 92.0 |
| N-H | CC[N]CCc1ccccc1 + hydrogen atom, [H] | 94.0 |
| C-H | CCN[CH]Cc1ccccc1 + hydrogen atom, [H] | 90.9 |
| C-H | CCNC[CH]c1ccccc1 + hydrogen atom, [H] | 88.8 |
| C-H | CCNCCc1[c]cccc1 + hydrogen atom, [H] | 112.0 |
| C-H | CCNCCc1c[c]ccc1 + hydrogen atom, [H] | 111.6 |
| C-H | CCNCCc1cc[c]cc1 + hydrogen atom, [H] | 112.0 |